**Reaction energies, computed (isolated molecules, 298.15 K, machine-learned potential, ±3 kJ/mol)**

| reaction | heat of reaction (kJ/mol) | ΔG (kJ/mol) | log10 K |
| --- | --- | --- | --- |
| O=C(OCS)c1ccccc1 + nitric acid (O[N+](=O)[O-]) -> O=C(OCS)c1ccc([N+](=O)[O-])cc1 + water (O) | -121 | -115 | 20.2 |
| O=C(OCS)c1ccccc1 + chlorine (ClCl) -> O=C(OCS)c1ccccc1Cl + hydrogen chloride (Cl) | -100 | -97 | 17.1 |
| O=C(OCS)c1ccccc1 + nitric acid (O[N+](=O)[O-]) -> O=C(OCS)c1cccc([N+](=O)[O-])c1 + water (O) | -122 | -116 | 20.3 |
| O=C(OCS)c1ccccc1 + water (O) -> benzoic acid (O=C(O)c1ccccc1) + OCS | 14 | 6 | -1.1 |
| O=C(OCS)c1ccccc1 + methane (C) -> toluene (Cc1ccccc1) + O=COCS | 44 | 32 | -5.5 |
| O=C(OCS)c1ccccc1 + chlorine (ClCl) -> O=C(OCS)c1cccc(Cl)c1 + hydrogen chloride (Cl) | -120 | -118 | 20.7 |
| O=C(OCS)c1ccccc1 + chlorine (ClCl) -> O=C(OC(S)Cl)c1ccccc1 + hydrogen chloride (Cl) | -106 | -104 | 18.2 |